## Calculated bond lengths and angles of CN[C@@]1(C(C)C)S[C@@H](C#N)C[C@H]2CCSCC[C@@H]21 (gas phase, atoms numbered as in the SMILES, hydrogens last)

{"bond": "C1-N2", "length_angstrom": 1.460}
{"bond": "N2-C3", "length_angstrom": 1.442}
{"bond": "C3-C4", "length_angstrom": 1.549}
{"bond": "C4-C5", "length_angstrom": 1.529}
{"bond": "C4-C6", "length_angstrom": 1.528}
{"bond": "C3-S7", "length_angstrom": 1.887}
{"bond": "S7-C8", "length_angstrom": 1.821}
{"bond": "C8-C9", "length_angstrom": 1.461}
{"bond": "C9#N10", "length_angstrom": 1.157}
{"bond": "C8-C11", "length_angstrom": 1.527}
{"bond": "C11-C12", "length_angstrom": 1.526}
{"bond": "C12-C13", "length_angstrom": 1.533}
{"bond": "C13-C14", "length_angstrom": 1.524}
{"bond": "C14-S15", "length_angstrom": 1.816}
{"bond": "S15-C16", "length_angstrom": 1.808}
{"bond": "C16-C17", "length_angstrom": 1.553}
{"bond": "C17-C18", "length_angstrom": 1.534}
{"bond": "C18-C3", "length_angstrom": 1.549}
{"bond": "C18-C12", "length_angstrom": 1.542}

{"angle": "C1-N2-C3", "value_degrees": 118.0}
{"angle": "N2-C3-C4", "value_degrees": 109.2}
{"angle": "N2-C3-S7", "value_degrees": 106.8}
{"angle": "N2-C3-C18", "value_degrees": 109.6}
{"angle": "C4-C3-S7", "value_degrees": 107.5}
{"angle": "C4-C3-C18", "value_degrees": 117.1}
{"angle": "S7-C3-C18", "value_degrees": 106.2}
{"angle": "C3-C4-C5", "value_degrees": 112.3}
{"angle": "C3-C4-C6", "value_degrees": 114.2}
{"angle": "C5-C4-C6", "value_degrees": 108.6}
{"angle": "C3-S7-C8", "value_degrees": 100.8}
{"angle": "S7-C8-C9", "value_degrees": 107.3}
{"angle": "S7-C8-C11", "value_degrees": 112.4}
{"angle": "C9-C8-C11", "value_degrees": 111.0}